**Geometry, calculated (isolated molecules, Å, at the energy minimum)**

**C=C[C@@H](N/C=C\C(=C)C)[Si](C)(C)C, C11H21NSi**

34
C=C[C@@H](N/C=C\C(=C)C)[Si](C)(C)C C11H21NSi
H -1.0300 -4.3784 1.4414
H 2.1133 0.6101 -0.7358
H -1.9966 -1.2805 -1.1376
C -1.2318 -3.0459 -0.2318
H 1.5999 -0.3193 3.2723
C 1.3613 3.6734 0.3344
H -1.2479 1.9426 1.4424
H 1.9222 -1.7391 -0.8565
C -2.1934 -2.1564 -0.5355
N 0.3474 -0.4431 -0.5061
C 1.2223 -0.3203 2.2604
C 1.7127 0.5184 1.3465
C 0.2105 2.5011 -2.2558
H 0.7611 -3.7840 -0.7009
H 0.9125 4.6377 0.0912
C -1.5698 -4.3183 0.4955
H -1.2700 -5.1828 -0.0990
H 1.1921 2.5800 -2.7251
H 1.4078 3.5920 1.4208
H 2.4988 1.2105 1.6325
H -0.3491 3.4052 -2.5000
C 1.2394 0.6261 -0.0735
H -0.5657 -0.4237 -0.0729
H -2.6366 -4.3907 0.6948
H 2.3835 3.6800 -0.0477
H 0.4489 -1.0366 2.0163
C 0.8595 -1.7173 -0.6486
C 0.1810 -2.8803 -0.5687
C -1.3250 2.2035 0.3858
H -1.8260 3.1704 0.3164
Si 0.3626 2.2827 -0.4109
H -0.3068 1.6507 -2.7006
H -1.9693 1.4683 -0.0996
H -3.2190 -2.3361 -0.2445

Rotational constants (GHz): 1.153, 0.364, 0.333

**C=C[C@@H](N/C=C/C(=C)C)c1ccc(Cl)cc1, C14H16ClN**

32
C=C[C@@H](N/C=C/C(=C)C)c1ccc(Cl)cc1 C14H16ClN
H 1.2927 0.2670 -3.5435
H 0.2801 1.4359 -1.6109
C -2.7668 -2.7492 0.5928
C 1.5687 0.0003 -2.5341
H -0.7135 -1.1408 0.8895
C 2.7880 2.5796 0.9371
H -3.6454 -3.3620 0.4510
C -1.6318 -0.6022 0.6906
N -0.5433 1.5674 0.8716
H 3.3478 3.4107 1.3406
Cl 3.1857 -1.8406 -3.6683
C 0.7896 1.0357 1.0584
H -2.5327 1.2842 0.3980
H 1.3045 2.6771 2.4138
H -4.0542 -0.1372 -0.7220
C -1.6237 0.7424 0.6235
H -1.8340 -3.2517 0.8105
H 3.5594 -2.1878 -0.8767
C 1.3586 0.3051 -0.1429
H 3.1759 2.0953 0.0516
H 0.7239 0.3114 1.8791
H -0.5883 2.4861 0.4666
H 2.5548 -1.0090 1.0578
C -2.8285 -1.4108 0.5015
C 1.6667 2.1704 1.5263
C 1.0089 0.6547 -1.4427
H -4.9258 -1.4489 0.0759
H -4.4058 -0.0356 0.9990
C 2.4877 -1.0160 -2.3148
C 2.2785 -0.7224 0.0505
C -4.1272 -0.7212 0.1972
C 2.8495 -1.3881 -1.0272

Rotational constants (GHz): 0.546, 0.291, 0.213

**C=C[C@@H](N/C=C\C(=C)C)c1ccc(Cl)cc1, C14H16ClN**

32
C=C[C@@H](N/C=C\C(=C)C)c1ccc(Cl)cc1 C14H16ClN
C -1.0537 2.2323 -4.1461
C 0.3559 0.8613 -0.9708
H -1.5345 -3.4311 -0.2313
C -1.4420 -1.7100 0.9780
C 0.7776 0.1867 2.2932
C -0.2218 -1.0942 0.3540
H -1.4991 0.1196 -0.7336
C 2.7518 -0.5874 3.4090
H -3.2123 2.2662 -2.5425
C 1.7250 0.3418 3.2965
C 0.8480 -0.8869 1.4063
C -2.2964 2.0492 -2.0106
H 1.9543 -2.6376 0.8514
H -2.8461 -3.2766 1.0618
C 2.8446 -1.6612 2.5358
H -0.3707 3.0570 -4.3568
H -2.0308 2.4813 -4.5542
C -1.1255 1.9819 -2.6655
C 1.8876 -1.8025 1.5368
Cl 3.9410 -0.3954 4.6533
H -0.0165 0.9123 2.1840
H -0.6674 1.3558 -4.6679
H 3.6542 -2.3686 2.6355
H -1.8851 -1.1488 1.7936
N -0.6120 0.1778 -0.2507
H -2.3577 1.9538 -0.9359
C -1.9703 -2.8654 0.5818
H 0.1693 -1.7923 -0.3970
H 1.6757 1.1735 3.9837
C 0.1538 1.6808 -2.0205
H 1.0386 2.1200 -2.4625
H 1.3645 0.7069 -0.6085

Rotational constants (GHz): 0.841, 0.198, 0.174

**C=C[C@@H](N/C=C\C(=O)O)C(=O)OC, C8H11NO4**

24
C=C[C@@H](N/C=C\C(=O)O)C(=O)OC C8H11NO4
H -2.5804 1.4630 2.5765
H 1.4145 0.8143 1.8433
C -0.3707 0.6714 -0.0016
N 0.7351 -0.2293 0.2136
H 0.8100 -1.0704 -0.3471
H -2.9665 1.9854 -3.2552
C 2.5907 -0.9171 1.5935
C -2.4106 1.0832 -3.0310
H -3.0798 0.2354 -2.9138
H 3.9391 -3.6181 0.7461
O -0.8464 -0.7139 -1.9171
C 2.8338 -2.1261 0.8475
H 3.2194 -0.6809 2.4343
C 1.5789 -0.0773 1.2495
H -0.0232 1.7061 -0.0432
H -1.6909 0.8661 -3.8152
O 3.8795 -2.8443 1.3190
O 2.1923 -2.5106 -0.1167
C -1.4203 0.5546 1.0742
H -1.8080 -0.4438 1.2408
C -1.8354 1.5859 1.8045
H -1.4428 2.5811 1.6422
O -1.7311 1.3491 -1.7958
C -0.9872 0.3362 -1.3483

Rotational constants (GHz): 1.429, 0.388, 0.320

**C=C[C@@H](N/C=C/C(=O)O)C1CCC1, C10H15NO2**

28
C=C[C@@H](N/C=C/C(=O)O)C1CCC1 C10H15NO2
H 0.7784 -0.1399 -3.6449
H -1.6250 0.1732 2.0638
C -1.5852 0.7675 -0.0339
O 4.5689 -0.5610 1.3520
H -1.5958 1.7149 -0.5800
C 2.4457 -0.9364 0.3276
H -2.7754 -1.0596 -0.0965
C -0.2828 0.0419 -0.3166
C -2.9113 0.0099 -0.2626
H 1.8586 -1.6873 -0.1759
H 4.9704 -2.7128 0.8668
H -3.9852 1.6264 0.7472
C 2.0206 0.3308 0.5246
C -3.4679 0.7028 1.0007
H -3.4299 0.1617 -1.2059
C -2.0118 0.9776 1.4371
H 2.6989 1.0262 1.0031
H -0.2949 -0.8969 0.2537
C 0.7755 0.1379 -2.6014
H 1.5746 0.7730 -2.2455
H -1.7905 1.9329 1.9080
N 0.8175 0.8406 0.1771
C 3.7772 -1.2877 0.7915
O 4.0778 -2.5838 0.5248
H -4.0943 0.1157 1.6668
C -0.1739 -0.3001 -1.7792
H -0.9564 -0.9513 -2.1536
H 0.6161 1.7838 0.4514

Rotational constants (GHz): 1.520, 0.347, 0.317

**C=C[C@@H](N/C=C\C(=O)O)[S@](C)=O, C7H11NO3S**

23
C=C[C@@H](N/C=C\C(=O)O)[S@](C)=O C7H11NO3S
O 0.2127 -0.8579 -4.0418
H 1.0495 2.3887 0.2239
H 1.0921 -1.4810 0.4163
H -1.9657 -1.0357 -2.7942
C 0.1123 1.5686 1.9367
N -0.5617 0.4292 -0.1175
C -1.1933 -0.5753 -2.2034
C -1.4502 -0.2007 -0.9231
H 0.3700 0.5111 -0.5113
S -0.4994 -1.1080 2.1475
C 1.1372 -1.4529 1.5038
O 1.0865 0.0942 -2.2153
H 0.0301 1.6126 3.0162
O -1.4326 -2.0293 1.4535
C 0.9472 2.3885 1.3001
H 1.4160 -2.4291 1.8915
H -1.8011 0.7120 1.5020
H 1.1232 -0.6894 -4.3123
C 0.1158 -0.4029 -2.7760
H 1.8350 -0.6940 1.8539
C -0.7443 0.5374 1.2832
H 1.5424 3.0999 1.8529
H -2.4217 -0.3860 -0.4866

Rotational constants (GHz): 1.194, 0.521, 0.440